Calculated enthalpies of homolysis (gas phase, 298.15 K, ±0.5 kcal/mol)

**CS(=O)(=O)C#CCCl**

| bond | radicals formed | enthalpy of homolysis (kcal/mol) |
| --- | --- | --- |
| C-Cl | [CH2]C#CS(C)(=O)=O + [Cl] (chlorine atom) | 68.5 |
| C-S | [CH3] (methyl radical) + O=[S](=O)C#CCCl | 74.9 |
| C-H | CS(=O)(=O)C#C[CH]Cl + [H] (hydrogen atom) | 87.1 |
| C-S | C[S](=O)=O + [C]#CCCl | 95.9 |
| C-H | [CH2]S(=O)(=O)C#CCCl + [H] (hydrogen atom) | 104.6 |
| C-C | [C]#CS(C)(=O)=O + [CH2]Cl | 120.9 |

**CS(=O)(=O)CC#COc1ccccc1**

| bond | radicals formed | enthalpy of homolysis (kcal/mol) |
| --- | --- | --- |
| C-S | C[S](=O)=O + [CH2]C#COc1ccccc1 | 60.6 |
| C-O | CS(=O)(=O)CC#C[O] + [c]1ccccc1 (phenyl radical) | 68.3 |
| C-S | [CH3] (methyl radical) + O=[S](=O)CC#COc1ccccc1 | 72.8 |
| C-H | CS(=O)(=O)[CH]C#COc1ccccc1 + [H] (hydrogen atom) | 88.9 |
| C-O | [C]#CCS(C)(=O)=O + [O]c1ccccc1 (phenoxy radical) | 95.0 |
| C-H | [CH2]S(=O)(=O)CC#COc1ccccc1 + [H] (hydrogen atom) | 104.8 |
| C-H | CS(=O)(=O)CC#COc1c[c]ccc1 + [H] (hydrogen atom) | 113.1 |
| C-H | CS(=O)(=O)CC#COc1cc[c]cc1 + [H] (hydrogen atom) | 113.7 |
| C-H | CS(=O)(=O)CC#COc1[c]cccc1 + [H] (hydrogen atom) | 115.1 |
| C-C | [CH2]S(C)(=O)=O + [C]#COc1ccccc1 | 119.9 |

**CS(=O)C#CCCC(=O)O**

| bond | radicals formed | enthalpy of homolysis (kcal/mol) |
| --- | --- | --- |
| C-S | [CH3] (methyl radical) + O=[S]C#CCCC(=O)O | 50.4 |
| C-C | [CH2]C#CS(C)=O + [CH2]C(=O)O | 74.0 |
| C-S | C[S]=O + [C]#CCCC(=O)O | 81.3 |
| C-H | CS(=O)C#C[CH]CC(=O)O + [H] (hydrogen atom) | 88.5 |
| C-C | [CH2]CC#CS(C)=O + O=[C]O | 94.5 |
| C-H | CS(=O)C#CC[CH]C(=O)O + [H] (hydrogen atom) | 95.7 |
| C-H | [CH2]S(=O)C#CCCC(=O)O + [H] (hydrogen atom) | 103.0 |
| C-O | CS(=O)C#CCC[C]=O + [OH] (hydroxyl radical) | 109.7 |
| O-H | CS(=O)C#CCCC([O])=O + [H] (hydrogen atom) | 110.6 |
| C-C | [C]#CS(C)=O + [CH2]CC(=O)O | 120.3 |